**Geometry and vibrations, calculated (isolated molecules, Å, at the energy minimum)**

CC(C)(C)C[C@@](N)(O)c1ccc(C#N)cc1, C13H18N2O:

Vibrational wavenumbers, cm⁻¹: 19, 46, 69, 114, 128, 165, 208, 227, 234, 247, 262, 274, 289, 308, 311, 331, 354, 362, 386, 411, 415, 443, 474, 496, 519, 553, 557, 619, 654, 661, 755, 772, 801, 849, 860, 864, 881, 926, 950, 953, 962, 984, 988, 999, 1040, 1042, 1062, 1093, 1123, 1133, 1188, 1200, 1206, 1221, 1243, 1255, 1293, 1314, 1328, 1336, 1374, 1401, 1405, 1427, 1434, 1442, 1476, 1486, 1491, 1492, 1512, 1515, 1525, 1546, 1611, 1655, 1664, 2280, 2979, 3021, 3024, 3032, 3072, 3090, 3098, 3099, 3107, 3132, 3135, 3200, 3204, 3214, 3230, 3491, 3583, 3831
Zero-point energy: 759.9 kJ/mol
Entropy at 298.15 K (vibrations below 60 cm^-1 counted as 60): 526.6 J/(mol K)
Rotational constants (GHz): 0.921, 0.318, 0.287

34
CC(C)(C)C[C@@](N)(O)c1ccc(C#N)cc1
C 1.6570 -0.4051 -0.8556
C 0.8468 0.6684 -1.5850
C 0.0008 0.0118 -2.6746
C 1.8371 1.6252 -2.2564
C 0.0186 1.5380 -0.6202
C -1.1965 0.9903 0.1507
N -1.6431 2.0694 1.0109
O -2.2168 0.5434 -0.7389
C -0.8600 -0.1921 1.0411
C -0.0252 0.0082 2.1415
C 0.3437 -1.0530 2.9508
C -0.1358 -2.3349 2.6705
C 0.2446 -3.4391 3.5032
N 0.5541 -4.3304 4.1750
C -0.9891 -2.5395 1.5872
C -1.3475 -1.4694 0.7774
H 2.3498 -0.8740 -1.5561
H 1.0273 -1.1865 -0.4365
H 2.2427 0.0295 -0.0439
H -0.6868 -0.7251 -2.2664
H 0.6544 -0.4866 -3.3921
H -0.5825 0.7556 -3.2225
H 1.3154 2.4001 -2.8203
H 2.4723 2.1138 -1.5158
H 2.4813 1.0804 -2.9472
H 0.6988 1.9559 0.1247
H -0.3610 2.3955 -1.1930
H -2.4988 1.7963 1.4782
H -1.8405 2.8965 0.4611
H -2.3178 1.2068 -1.4253
H 0.3282 1.0049 2.3619
H 0.9959 -0.8991 3.7981
H -1.3648 -3.5315 1.3827
H -2.0029 -1.6238 -0.0651

O=C/C=N/C(=O)Cc1cccs1, C8H7NO2S:

Vibrational wavenumbers, cm⁻¹: 12, 30, 48, 84, 130, 147, 170, 266, 292, 333, 411, 493, 510, 568, 586, 615, 670, 714, 750, 781, 840, 869, 872, 918, 920, 958, 1039, 1060, 1097, 1123, 1145, 1191, 1244, 1293, 1308, 1333, 1389, 1396, 1464, 1482, 1582, 1694, 1766, 1779, 2986, 3066, 3097, 3128, 3210, 3228, 3257
Zero-point energy: 355.0 kJ/mol
Entropy at 298.15 K (vibrations below 60 cm^-1 counted as 60): 454.2 J/(mol K)
Rotational constants (GHz): 1.013, 0.648, 0.480

19
O=C/C=N/C(=O)Cc1cccs1
O 2.0505 -0.6606 3.2581
C 2.2118 -0.7998 2.0705
C 1.1244 -1.2803 1.1740
N 1.3726 -1.3817 -0.0678
C 0.3614 -1.8553 -0.9320
O 0.0638 -3.0206 -0.9902
C -0.2351 -0.7767 -1.8163
C -0.8195 0.3391 -1.0073
C -0.3373 1.6079 -0.8502
C -1.1036 2.3847 0.0627
C -2.1495 1.6846 0.5887
S -2.2131 0.0870 -0.0273
H 3.1651 -0.5813 1.5652
H 0.1635 -1.5180 1.6315
H -0.9736 -1.2584 -2.4538
H 0.5603 -0.3718 -2.4428
H 0.5388 1.9675 -1.3692
H -0.8898 3.4117 0.3135
H -2.8908 2.0219 1.2927

C1C[C@@]23CCS[C@@H]2SCN[C@H]3N1, C8H14N2S2:

Vibrational wavenumbers, cm⁻¹: 45, 102, 149, 184, 195, 265, 297, 319, 363, 381, 393, 457, 501, 576, 653, 661, 688, 706, 741, 759, 803, 809, 835, 877, 892, 913, 950, 973, 985, 1014, 1035, 1084, 1092, 1124, 1135, 1146, 1170, 1183, 1214, 1223, 1246, 1258, 1264, 1286, 1294, 1311, 1320, 1332, 1353, 1386, 1392, 1446, 1473, 1486, 1496, 1504, 1510, 1545, 3014, 3038, 3055, 3057, 3059, 3063, 3070, 3072, 3104, 3109, 3126, 3130, 3500, 3557
Zero-point energy: 584.7 kJ/mol
Entropy at 298.15 K (vibrations below 60 cm^-1 counted as 60): 424.2 J/(mol K)
Rotational constants (GHz): 1.003, 0.802, 0.583

26
C1C[C@@]23CCS[C@@H]2SCN[C@H]3N1
C -1.2303 -1.9538 -0.4616
C -0.5144 -0.9327 -1.3665
C 0.3310 -0.0881 -0.4077
C 1.7177 -0.6896 -0.1655
C 2.5303 0.3043 0.6589
S 2.0145 1.9591 0.0931
C 0.6303 1.3252 -0.9218
S -0.7593 2.4705 -0.9505
C -1.3628 2.1085 0.7284
N -1.6796 0.7181 0.9339
C -0.5027 -0.1547 0.8894
N -0.8779 -1.5482 0.9105
H -0.8810 -2.9696 -0.6420
H -2.3088 -1.9428 -0.6418
H 0.1047 -1.4108 -2.1242
H -1.2347 -0.2948 -1.8793
H 2.2015 -0.8376 -1.1337
H 1.6428 -1.6551 0.3340
H 3.5994 0.1855 0.5016
H 2.3237 0.2090 1.7230
H 0.9588 1.2604 -1.9598
H -0.5954 2.4111 1.4408
H -2.2445 2.7289 0.8698
H -2.3450 0.4203 0.2288
H 0.0995 0.0949 1.7654
H -1.6177 -1.7179 1.5770